Vibrations (computed, gas phase, harmonic)

CC(C)c1cn(/C=N\O)nn1, C6H10N4O:

Vibrational wavenumbers, cm⁻¹: 35, 77, 111, 123, 196, 235, 246, 283, 318, 333, 413, 440, 475, 559, 575, 660, 680, 735, 825, 872, 902, 906, 935, 940, 979, 1017, 1053, 1099, 1124, 1143, 1192, 1253, 1270, 1324, 1337, 1347, 1392, 1404, 1420, 1423, 1480, 1498, 1499, 1511, 1520, 1604, 1732, 3032, 3033, 3039, 3105, 3111, 3119, 3132, 3246, 3336, 3843
Zero-point energy: 106.5 kcal/mol
Entropy at 298.15 K (vibrations below 60 cm^-1 counted as 60): 426.8 J/(mol K)
Rotational constants (GHz): 2.232, 0.666, 0.538

CC(C)c1cnc(C(=O)c2cnno2)nn1, C9H9N5O2:

Vibrational wavenumbers, cm⁻¹: 14, 32, 43, 66, 90, 160, 193, 207, 231, 249, 253, 276, 343, 349, 383, 407, 484, 558, 562, 630, 644, 673, 690, 738, 754, 817, 846, 881, 913, 930, 938, 971, 983, 986, 1053, 1074, 1092, 1103, 1115, 1139, 1190, 1231, 1265, 1293, 1329, 1347, 1370, 1403, 1405, 1412, 1422, 1442, 1494, 1499, 1510, 1522, 1561, 1583, 1601, 1750, 3042, 3043, 3043, 3120, 3122, 3129, 3133, 3170, 3334
Zero-point energy: 115.3 kcal/mol
Entropy at 298.15 K (vibrations below 60 cm^-1 counted as 60): 500.9 J/(mol K)
Rotational constants (GHz): 1.363, 0.259, 0.229